## Tautomers (computed, isolated molecules, 298.15 K, machine-learned potential, ±0.3 kcal/mol)

tautomer A: tautomer B, ΔH (A to B) (kcal/mol), ΔG (A to B) (kcal/mol), B at equilibrium (%)
- O=C(O)CCOO: OOCC=C(O)O, 21.4, 21.5, <1
- O=C(O)COO: OOC=C(O)O, 23.3, 22.2, <1
- O=CCOO: OC=COO, 8.0, 7.3, <1
- COOCC(=O)O: COOC=C(O)O, 21.7, 20.9, <1
- COOCC(=O)OC: COOC=C(O)OC, 26.4, 25.8, <1
- COOCC(C)=O: C=C(O)COOC, 11.5, 12.2, <1
- COOCC(C)=O: COOC=C(C)O, 7.4, 7.4, <1
- COOCC(N)=O: COOCC(=N)O, 14.2, 14.1, <1
- COOCC(N)=O: COOC=C(N)O, 23.0, 22.7, <1
- COOCC=O: COOC=CO, 5.9, 6.7, <1